**Reaction enthalpies from bond strengths (computed, isolated molecules, 298.15 K, bond dissociation enthalpies in kcal/mol, from a machine-learned potential, ±0.4 kcal/mol)**

NC(O)CC=O + C (methane) → CC(N)(O)CC=O + [H][H] (hydrogen); broken C-H in NC(O)CC=O 94.1, C-H in C (methane) 104.7; formed C-C in CC(N)(O)CC=O 86.9, H-H in [H][H] (hydrogen) 104.1; ΔH 198.8 - 191.0 = 7.8 kcal/mol